## Conformers (computed, isolated molecules, atoms numbered as in the SMILES, hydrogens last, machine-learned potential, ±0.004 eV)

### S[C@H]1CO[C@@H]2OCC[C@H]21

| conformer | shape | relative energy (eV) |
| --- | --- | --- |
| 1 | H10-S1-C2-C3 178° | 0.000 |
| 2 | H10-S1-C2-C3 57° | 0.025 |

### CC(C)CNC(=O)OCBr

| conformer | shape | relative energy (eV) |
| --- | --- | --- |
| 1 | C1-C2-C4-N5 62°; C2-C4-N5-C6 85°; C4-N5-C6-O7 4°; N5-C6-O8-C9 -170°; C6-O8-C9-Br10 86° | 0.000 |
| 2 | C1-C2-C4-N5 62°; C2-C4-N5-C6 -101°; C4-N5-C6-O7 -2°; N5-C6-O8-C9 172°; C6-O8-C9-Br10 -86° | 0.010 |
| 3 | C1-C2-C4-N5 -62°; C2-C4-N5-C6 -81°; C4-N5-C6-O7 -5°; N5-C6-O8-C9 179°; C6-O8-C9-Br10 178° | 0.105 |
| 4 | C1-C2-C4-N5 -176°; C2-C4-N5-C6 -102°; C4-N5-C6-O7 -4°; N5-C6-O8-C9 180°; C6-O8-C9-Br10 -179° | 0.109 |
| 5 | C1-C2-C4-N5 -62°; C2-C4-N5-C6 -100°; C4-N5-C6-O7 -1°; N5-C6-O8-C9 -180°; C6-O8-C9-Br10 180° | 0.117 |

### CP(C)c1ncccc1F

| conformer | shape | relative energy (eV) |
| --- | --- | --- |
| 1 | C1-P2-C4-N5 -17° | 0.000 |
| 2 | C1-P2-C4-N5 -50° | 0.044 |
| 3 | C1-P2-C4-N5 -129° | 0.124 |

### CN(C)[C@H](CN)CC(=O)O

| conformer | shape | relative energy (eV) |
| --- | --- | --- |
| 1 | C1-N2-C4-C5 42°; N2-C4-C5-N6 57°; C4-C5-N6-H20 -176°; N2-C4-C7-C8 -61°; C4-C7-C8-O9 -141°; hydrogen bond O10-H···N2 1.72 Å | 0.000 |
| 2 | C1-N2-C4-C5 -78°; N2-C4-C5-N6 165°; C4-C5-N6-H20 171°; N2-C4-C7-C8 -62°; C4-C7-C8-O9 -144°; hydrogen bond O10-H···N2 1.76 Å | 0.018 |
| 3 | C1-N2-C4-C5 -41°; N2-C4-C5-N6 83°; C4-C5-N6-H20 -173°; N2-C4-C7-C8 64°; C4-C7-C8-O9 139°; hydrogen bond O10-H···N2 1.76 Å | 0.069 |
| 4 | C1-N2-C4-C5 74°; N2-C4-C5-N6 56°; C4-C5-N6-H20 -43°; N2-C4-C7-C8 -168°; C4-C7-C8-O9 -111° | 0.073 |
| 5 | C1-N2-C4-C5 175°; N2-C4-C5-N6 -61°; C4-C5-N6-H20 172°; N2-C4-C7-C8 -90°; C4-C7-C8-O9 -25° | 0.077 |

### CC(C)C[Si](C)(C)c1nnsc1NCC(F)F

| conformer | shape | relative energy (eV) |
| --- | --- | --- |
| 1 | C1-C2-C4-Si5 -62°; C2-C4-Si5-C6 -43°; C4-Si5-C8-N9 -116°; S11-C12-N13-C14 -18°; C12-N13-C14-C15 169° | 0.000 |
| 2 | C1-C2-C4-Si5 174°; C2-C4-Si5-C6 87°; C4-Si5-C8-N9 154°; S11-C12-N13-C14 -26°; C12-N13-C14-C15 -72° | 0.004 |
| 3 | C1-C2-C4-Si5 -175°; C2-C4-Si5-C6 -81°; C4-Si5-C8-N9 -89°; S11-C12-N13-C14 -19°; C12-N13-C14-C15 169° | 0.006 |
| 4 | C1-C2-C4-Si5 -63°; C2-C4-Si5-C6 -35°; C4-Si5-C8-N9 10°; S11-C12-N13-C14 27°; C12-N13-C14-C15 72° | 0.014 |

### CN(C)CSC[N+](=O)[O-]

| conformer | shape | relative energy (eV) |
| --- | --- | --- |
| 1 | C1-N2-C4-S5 -159°; N2-C4-S5-C6 58°; C4-S5-C6-N7 80°; S5-C6-N7-O8 102° | 0.000 |
| 2 | C1-N2-C4-S5 66°; N2-C4-S5-C6 -94°; C4-S5-C6-N7 -75°; S5-C6-N7-O8 88° | 0.033 |
| 3 | C1-N2-C4-S5 63°; N2-C4-S5-C6 116°; C4-S5-C6-N7 -72°; S5-C6-N7-O8 -76° | 0.038 |
| 4 | C1-N2-C4-S5 -72°; N2-C4-S5-C6 -57°; C4-S5-C6-N7 79°; S5-C6-N7-O8 -148° | 0.046 |